# Conformers (computed, isolated molecules, atoms numbered as in the SMILES, hydrogens last, from a machine-learned potential, ±0.4 kJ/mol)

## CC(=O)COC(=O)OCC(F)(F)F

| conformer | shape | relative energy (kJ/mol) |
| --- | --- | --- |
| 1 | C1-C2-C4-O5 176°; C2-C4-O5-C6 -71°; C4-O5-C6-O7 -8°; O5-C6-O8-C9 178°; C6-O8-C9-C10 -102° | 0.0 |
| 2 | C1-C2-C4-O5 4°; C2-C4-O5-C6 80°; C4-O5-C6-O7 -1°; O5-C6-O8-C9 180°; C6-O8-C9-C10 -179° | 3.2 |
| 3 | C1-C2-C4-O5 15°; C2-C4-O5-C6 -171°; C4-O5-C6-O7 1°; O5-C6-O8-C9 -176°; C6-O8-C9-C10 102° | 4.9 |
| 4 | C1-C2-C4-O5 -13°; C2-C4-O5-C6 173°; C4-O5-C6-O7 -1°; O5-C6-O8-C9 179°; C6-O8-C9-C10 173° | 5.7 |

## CC(C)C/C(O)=N/O

| conformer | shape | relative energy (kJ/mol) |
| --- | --- | --- |
| 1 | C1-C2-C4-C5 61°; C2-C4-C5-O6 60°; C4-C5-O6-H18 180°; C5-N7-O8-H19 178°; hydrogen bond O6-H···O8 1.94 Å | 0.0 |
| 2 | C1-C2-C4-C5 178°; C2-C4-C5-O6 88°; C4-C5-O6-H18 -179°; C5-N7-O8-H19 179°; hydrogen bond O6-H···O8 1.94 Å | 5.2 |
| 3 | C1-C2-C4-C5 -71°; C2-C4-C5-O6 70°; C4-C5-O6-H18 179°; C5-N7-O8-H19 179°; hydrogen bond O6-H···O8 1.93 Å | 5.6 |
| 4 | C1-C2-C4-C5 59°; C2-C4-C5-O6 60°; C4-C5-O6-H18 -1°; C5-N7-O8-H19 180° | 29.2 |
| 5 | C1-C2-C4-C5 -64°; C2-C4-C5-O6 75°; C4-C5-O6-H18 0°; C5-N7-O8-H19 180° | 33.5 |

## NN(CCC[C@@H]1COCC[C@@H]2CCCC[C@@H]21)C(=O)c1nnon1

| conformer | shape | relative energy (kJ/mol) |
| --- | --- | --- |
| 1 | H24-N1-N2-C3 -138°; N1-N2-C3-C4 70°; N2-C3-C4-C5 65°; C3-C4-C5-C6 177°; C4-C5-C6-C7 -76°; C10 on C11 axial; C6 on C16 equatorial | 0.0 |
| 2 | H24-N1-N2-C3 -144°; N1-N2-C3-C4 93°; N2-C3-C4-C5 -54°; C3-C4-C5-C6 -68°; C4-C5-C6-C7 -77°; C10 on C11 axial; C6 on C16 equatorial | 7.1 |
| 3 | H24-N1-N2-C3 -72°; N1-N2-C3-C4 128°; N2-C3-C4-C5 -81°; C3-C4-C5-C6 57°; C4-C5-C6-C7 -100°; C10 on C11 axial; C6 on C16 equatorial; hydrogen bond N1-H···O8 1.93 Å | 7.2 |
| 4 | H24-N1-N2-C3 -108°; N1-N2-C3-C4 -73°; N2-C3-C4-C5 180°; C3-C4-C5-C6 -69°; C4-C5-C6-C7 -73°; C10 on C11 axial; C6 on C16 equatorial | 10.5 |
| 5 | H24-N1-N2-C3 -123°; N1-N2-C3-C4 70°; N2-C3-C4-C5 60°; C3-C4-C5-C6 172°; C4-C5-C6-C7 42°; C10 on C11 axial; C6 on C16 equatorial | 18.1 |

## NN(CCC[C@@H]1COCC[C@@H]2CCCC[C@H]21)C(=O)c1nnon1

| conformer | shape | relative energy (kJ/mol) |
| --- | --- | --- |
| 1 | H24-N1-N2-C3 128°; N1-N2-C3-C4 97°; N2-C3-C4-C5 -59°; C3-C4-C5-C6 124°; C4-C5-C6-C7 -61°; C10 on C11 equatorial; C6 on C16 equatorial; hydrogen bond N1-H···O8 2.10 Å | 0.0 |
| 2 | H24-N1-N2-C3 131°; N1-N2-C3-C4 -59°; N2-C3-C4-C5 -162°; C3-C4-C5-C6 99°; C4-C5-C6-C7 -51°; C10 on C11 equatorial; C6 on C16 equatorial | 8.0 |
| 3 | H24-N1-N2-C3 -112°; N1-N2-C3-C4 96°; N2-C3-C4-C5 -65°; C3-C4-C5-C6 127°; C4-C5-C6-C7 -66°; C10 on C11 equatorial; C6 on C16 equatorial; hydrogen bond N1-H···O8 2.07 Å | 10.1 |
| 4 | H24-N1-N2-C3 122°; N1-N2-C3-C4 44°; N2-C3-C4-C5 46°; C3-C4-C5-C6 62°; C4-C5-C6-C7 -73°; C10 on C11 equatorial; C6 on C16 equatorial | 19.0 |
| 5 | H24-N1-N2-C3 -138°; N1-N2-C3-C4 68°; N2-C3-C4-C5 65°; C3-C4-C5-C6 177°; C4-C5-C6-C7 74° | 36.3 |

## NN(CCC[C@@H]1COCC[C@H]2CCCC[C@H]21)C(=O)c1nnon1

| conformer | shape | relative energy (kJ/mol) |
| --- | --- | --- |
| 1 | H24-N1-N2-C3 109°; N1-N2-C3-C4 78°; N2-C3-C4-C5 165°; C3-C4-C5-C6 -74°; C4-C5-C6-C7 -78°; C10 on C11 axial; C6 on C16 equatorial | 0.0 |
| 2 | H24-N1-N2-C3 98°; N1-N2-C3-C4 65°; N2-C3-C4-C5 65°; C3-C4-C5-C6 -84°; C4-C5-C6-C7 -61°; C10 on C11 axial; C6 on C16 equatorial | 1.0 |
| 3 | H24-N1-N2-C3 124°; N1-N2-C3-C4 69°; N2-C3-C4-C5 64°; C3-C4-C5-C6 179°; C4-C5-C6-C7 57°; C10 on C11 axial; C6 on C16 equatorial | 11.4 |
| 4 | H24-N1-N2-C3 126°; N1-N2-C3-C4 77°; N2-C3-C4-C5 -179°; C3-C4-C5-C6 59°; C4-C5-C6-C7 -177°; C10 on C11 axial; C6 on C16 equatorial | 12.6 |
| 5 | H24-N1-N2-C3 106°; N1-N2-C3-C4 80°; N2-C3-C4-C5 -177°; C3-C4-C5-C6 -67°; C4-C5-C6-C7 -68°; C10 on C11 axial; C6 on C16 equatorial | 16.9 |

## O=[N+]([O-])c1cc(NO)ccc1NO

| conformer | shape | relative energy (kJ/mol) |
| --- | --- | --- |
| 1 | O1-N2-C4-C5 -175°; C5-C6-N7-O8 -25°; C6-N7-O8-H16 122°; C10-C11-N12-O13 27°; C11-N12-O13-H20 -124°; hydrogen bond N12-H···O1 1.95 Å | 0.0 |
| 2 | O1-N2-C4-C5 8°; C5-C6-N7-O8 -153°; C6-N7-O8-H16 -125°; C10-C11-N12-O13 25°; C11-N12-O13-H20 -122°; hydrogen bond N12-H···O3 1.97 Å | 0.3 |
| 3 | O1-N2-C4-C5 -175°; C5-C6-N7-O8 24°; C6-N7-O8-H16 -121°; C10-C11-N12-O13 25°; C11-N12-O13-H20 66°; hydrogen bond N12-H···O1 1.93 Å | 10.2 |
| 4 | O1-N2-C4-C5 -177°; C5-C6-N7-O8 151°; C6-N7-O8-H16 125°; C10-C11-N12-O13 24°; C11-N12-O13-H20 65°; hydrogen bond N12-H···O1 1.94 Å | 10.6 |
| 5 | O1-N2-C4-C5 147°; C5-C6-N7-O8 158°; C6-N7-O8-H16 124°; C10-C11-N12-O13 131°; C11-N12-O13-H20 106°; hydrogen bond O13-H···O1 2.10 Å | 14.2 |